Calculated conformers (isolated molecules, atoms numbered as in the SMILES, hydrogens last, machine-learned potential, ±0.1 kcal/mol):

CS[C@@H](C=O)O[C@@H]1CCCS[C@H](S(C)(=O)=O)C1

| conformer | shape | ΔE (kcal/mol) |
| --- | --- | --- |
| 1 | C1-S2-C3-C4 -65°; S2-C3-C4-O5 105°; S2-C3-O6-C7 71°; C3-O6-C7-C8 -162°; S11-C12-S13-C14 55° | 0.00 |
| 2 | C1-S2-C3-C4 77°; S2-C3-C4-O5 -93°; S2-C3-O6-C7 77°; C3-O6-C7-C8 -159°; S11-C12-S13-C14 56° | 0.50 |
| 3 | C1-S2-C3-C4 -67°; S2-C3-C4-O5 109°; S2-C3-O6-C7 176°; C3-O6-C7-C8 -116°; S11-C12-S13-C14 176° | 2.07 |
| 4 | C1-S2-C3-C4 -68°; S2-C3-C4-O5 109°; S2-C3-O6-C7 141°; C3-O6-C7-C8 62°; S11-C12-S13-C14 57° | 3.02 |
| 5 | C1-S2-C3-C4 -68°; S2-C3-C4-O5 107°; S2-C3-O6-C7 148°; C3-O6-C7-C8 -167°; S11-C12-S13-C14 -66° | 3.29 |

CS[C@@H](C=O)O[C@H]1CCCS[C@@H](S(C)(=O)=O)C1

| conformer | shape | ΔE (kcal/mol) |
| --- | --- | --- |
| 1 | C1-S2-C3-C4 -62°; S2-C3-C4-O5 -92°; S2-C3-O6-C7 74°; C3-O6-C7-C8 86°; S11-C12-S13-C14 -56° | 0.00 |
| 2 | C1-S2-C3-C4 -54°; S2-C3-C4-O5 -34°; S2-C3-O6-C7 63°; C3-O6-C7-C8 137°; S11-C12-S13-C14 -57° | 0.11 |
| 3 | C1-S2-C3-C4 -68°; S2-C3-C4-O5 113°; S2-C3-O6-C7 124°; C3-O6-C7-C8 74°; S11-C12-S13-C14 -55° | 1.34 |
| 4 | C1-S2-C3-C4 -56°; S2-C3-C4-O5 -27°; S2-C3-O6-C7 73°; C3-O6-C7-C8 84°; S11-C12-S13-C14 -49° | 2.05 |
| 5 | C1-S2-C3-C4 -66°; S2-C3-C4-O5 110°; S2-C3-O6-C7 101°; C3-O6-C7-C8 -64°; S11-C12-S13-C14 -56° | 2.20 |

CS[C@@H](C=O)O[C@H]1CCCS[C@H](S(C)(=O)=O)C1

| conformer | shape | ΔE (kcal/mol) |
| --- | --- | --- |
| 1 | C1-S2-C3-C4 -67°; S2-C3-C4-O5 106°; S2-C3-O6-C7 61°; C3-O6-C7-C8 58°; S11-C12-S13-C14 55° | 0.00 |
| 2 | C1-S2-C3-C4 -67°; S2-C3-C4-O5 106°; S2-C3-O6-C7 62°; C3-O6-C7-C8 61°; S11-C12-S13-C14 54° | 0.01 |
| 3 | C1-S2-C3-C4 78°; S2-C3-C4-O5 -94°; S2-C3-O6-C7 76°; C3-O6-C7-C8 69°; S11-C12-S13-C14 55° | 1.10 |
| 4 | C1-S2-C3-C4 -63°; S2-C3-C4-O5 -93°; S2-C3-O6-C7 71°; C3-O6-C7-C8 77°; S11-C12-S13-C14 53° | 1.35 |
| 5 | C1-S2-C3-C4 74°; S2-C3-C4-O5 -96°; S2-C3-O6-C7 124°; C3-O6-C7-C8 158°; S11-C12-S13-C14 54° | 2.23 |

O=C(CO)C[C@@H](O)Br

| conformer | shape | ΔE (kcal/mol) |
| --- | --- | --- |
| 1 | O1-C2-C3-O4 4°; C2-C3-O4-H11 -7°; O1-C2-C5-C6 45°; C2-C5-C6-O7 -60°; C5-C6-O7-H15 43°; hydrogen bond O4-H···O1 2.07 Å; hydrogen bond O7-H···O1 1.95 Å | 0.00 |
| 2 | O1-C2-C3-O4 -161°; C2-C3-O4-H11 64°; O1-C2-C5-C6 59°; C2-C5-C6-O7 -61°; C5-C6-O7-H15 36°; hydrogen bond O7-H···O1 1.95 Å | 1.73 |
| 3 | O1-C2-C3-O4 -2°; C2-C3-O4-H11 4°; O1-C2-C5-C6 -50°; C2-C5-C6-O7 174°; C5-C6-O7-H15 -177°; hydrogen bond O4-H···O1 2.06 Å | 2.22 |
| 4 | O1-C2-C3-O4 1°; C2-C3-O4-H11 -1°; O1-C2-C5-C6 62°; C2-C5-C6-O7 64°; C5-C6-O7-H15 -174°; hydrogen bond O4-H···O1 2.05 Å | 2.28 |
| 5 | O1-C2-C3-O4 2°; C2-C3-O4-H11 -2°; O1-C2-C5-C6 131°; C2-C5-C6-O7 -43°; C5-C6-O7-H15 -174°; hydrogen bond O4-H···O1 2.00 Å | 4.71 |

15
O=C(CO)C[C@@H](O)Br conformer 1, 0.00 kcal/mol
O -1.1881 0.5237 -0.8897
C -0.6419 -0.0382 0.0414
C -1.2425 0.0221 1.4164
O -2.4710 0.6802 1.4278
C 0.6452 -0.8048 -0.1372
C 1.6462 -0.0369 -0.9835
O 1.2078 0.2548 -2.2418
Br 2.1216 1.6212 0.0366
H -1.3493 -1.0010 1.7919
H -0.5070 0.5253 2.0564
H -2.5914 1.0451 0.5422
H 0.4062 -1.7341 -0.6622
H 1.0807 -1.0542 0.8282
H 2.5963 -0.5522 -1.0555
H 0.2871 0.5491 -2.1711

15
O=C(CO)C[C@@H](O)Br conformer 2, 1.73 kcal/mol
O -0.8647 -1.3296 -1.0002
C 0.0661 -0.7720 -0.4508
C 0.9935 -1.5546 0.4598
O 1.7488 -0.7634 1.3418
C 0.2913 0.7112 -0.6540
C -0.9431 1.4707 -0.2010
O -2.0758 1.1618 -0.8829
Br -1.1638 1.0819 1.7795
H 0.3842 -2.3022 0.9715
H 1.7022 -2.0841 -0.1792
H 1.1373 -0.3257 1.9431
H 0.4111 0.8929 -1.7243
H 1.1708 1.0563 -0.1201
H -0.8042 2.5445 -0.1988
H -2.0536 0.2123 -1.0845

15
O=C(CO)C[C@@H](O)Br conformer 3, 2.22 kcal/mol
O 0.7220 -0.0353 1.6534
C 0.7488 0.0173 0.4428
C 1.8574 -0.6478 -0.3258
O 2.7950 -1.2378 0.5211
C -0.3141 0.7472 -0.3435
C -1.6964 0.3384 0.0984
O -2.6183 1.1308 -0.5494
Br -1.9676 -1.5784 -0.3525
H 1.3914 -1.3881 -0.9872
H 2.3293 0.1048 -0.9673
H 2.4559 -1.1135 1.4174
H -0.2055 0.5864 -1.4150
H -0.2061 1.8155 -0.1412
H -1.7937 0.3484 1.1804
H -3.4980 0.9121 -0.2315

15
O=C(CO)C[C@@H](O)Br conformer 4, 2.28 kcal/mol
O 1.7007 0.7321 -0.0450
C 0.5873 0.5352 0.3918
C 0.3911 0.1266 1.8259
O 1.6036 0.0364 2.5099
C -0.6420 0.6657 -0.4832
C -0.5521 -0.3534 -1.5937
O -0.5852 -1.6102 -1.0174
Br -2.0623 -0.1053 -2.8408
H -0.1373 -0.8334 1.8194
H -0.2737 0.8575 2.3004
H 2.2875 0.2541 1.8626
H -1.5560 0.4975 0.0849
H -0.6606 1.6674 -0.9077
H 0.3266 -0.1964 -2.2135
H -0.4275 -2.2738 -1.6937

CCN1CC[C@@H](C#N)CC1=O

| conformer | shape | ΔE (kcal/mol) |
| --- | --- | --- |
| 1 | C1-C2-N3-C4 -83° | 0.00 |
| 2 | C1-C2-N3-C4 91° | 0.11 |
| 3 | C1-C2-N3-C4 82° | 0.21 |
| 4 | C1-C2-N3-C4 -74° | 2.78 |

C=C(C)C(=S)CC=O

| conformer | shape | ΔE (kcal/mol) |
| --- | --- | --- |
| 1 | C1-C2-C4-S5 -169°; C2-C4-C6-C7 -83°; C4-C6-C7-O8 123° | 0.00 |
| 2 | C1-C2-C4-S5 180°; C2-C4-C6-C7 77°; C4-C6-C7-O8 -1° | 1.38 |
| 3 | C1-C2-C4-S5 28°; C2-C4-C6-C7 -98°; C4-C6-C7-O8 124° | 3.00 |

16
C=C(C)C(=S)CC=O conformer 1, 0.00 kcal/mol
C -0.4769 -0.1086 -1.5082
C -0.3591 -0.7645 -0.3390
C -0.4595 -2.2593 -0.2758
C -0.0832 -0.0271 0.9035
S 0.3250 -0.7893 2.2899
C -0.0959 1.4830 0.8591
C 1.2458 1.9928 0.3714
O 1.3844 2.7039 -0.5909
H -0.3865 0.9637 -1.5930
H -0.6428 -0.6591 -2.4237
H 0.4703 -2.6951 0.0854
H -0.6836 -2.6616 -1.2609
H -1.2396 -2.5652 0.4203
H -0.2316 1.8481 1.8763
H -0.8781 1.8794 0.2168
H 2.1115 1.6591 0.9690

16
C=C(C)C(=S)CC=O conformer 2, 1.38 kcal/mol
C -0.1594 -1.0934 -1.1458
C -0.6258 -0.6679 0.0410
C -1.9697 -1.1059 0.5399
C 0.1660 0.2489 0.8738
S -0.3730 0.7839 2.3183
C 1.5017 0.7264 0.3677
C 1.4080 1.8016 -0.6917
O 0.3825 2.2513 -1.1323
H -0.7484 -1.7607 -1.7584
H 0.7955 -0.7865 -1.5442
H -1.8857 -1.5947 1.5092
H -2.6245 -0.2467 0.6775
H -2.4275 -1.7924 -0.1687
H 2.0701 1.1505 1.1966
H 2.1036 -0.0897 -0.0406
H 2.3867 2.1752 -1.0423

16
C=C(C)C(=S)CC=O conformer 3, 3.00 kcal/mol
C -1.2660 1.9281 0.6269
C -0.4112 0.9491 0.2981
C 1.0760 1.1828 0.2588
C -0.9182 -0.4088 0.0022
S -2.4075 -0.7083 -0.5960
C 0.0465 -1.5550 0.1868
C 0.6505 -1.9237 -1.1581
O 1.8334 -1.9479 -1.3781
H -0.9051 2.9208 0.8556
H -2.3287 1.7424 0.6786
H 1.5778 0.7222 1.1096
H 1.5273 0.7685 -0.6421
H 1.2817 2.2499 0.2869
H 0.8523 -1.3324 0.8806
H -0.5170 -2.4230 0.5285
H -0.0917 -2.1648 -1.9384